Isomers, calculated (isolated molecules, 298.15 K)

C13H23N (±0.01 eV)

| isomer | relative enthalpy (eV) |
| --- | --- |
| C1CC[C@]23CCCN[C@@H]2CCC[C@@H]3C1 | 0.000 |
| C1CC[C@]23CCCN[C@H]2CCC[C@H]3C1 | 0.050 |
| C1CC[C@]23CCCN[C@H]2CCC[C@@H]3C1 | 0.074 |
| C1CC[C@]23CCCN[C@@H]2CCC[C@H]3C1 | 0.532 |

C14H16O3 (±0.012 eV)

| isomer | relative enthalpy (eV) |
| --- | --- |
| CC(=O)C[C@H]1CC[C@H](Oc2ccccc2)C1=O | 0.000 |
| CC(=O)C[C@H]1CC[C@@H](Oc2ccccc2)C1=O | 0.059 |

C9H16O2 (±0.02 eV)

| isomer | relative enthalpy (eV) |
| --- | --- |
| CC(=O)O/C=C\CC(C)(C)C | 0.000 |
| CC(=O)[C@H]1CC[C@H](CCO)C1 | 0.072 |
| COC(=O)C/C=C/C(C)(C)C | 0.157 |
| COC[C@H](C=O)/C=C/C(C)C | 1.364 |
| C=C[C@H](C)OC/C=C/CCO | 1.767 |

C4H5NO3 (±0.016 eV)

| isomer | relative enthalpy (eV) |
| --- | --- |
| NC(=O)C(=C=O)CO | 0.000 |
| O=[N+]([O-])CC#CCO | 4.460 |
| O=[N+]([O-])C#CCCO | 4.957 |

C16H32BN3O2S (±0.014 eV)

| isomer | relative enthalpy (eV) |
| --- | --- |
| CS[C@H]1CCN[C@H](CN[C@@]23CCC[C@@H]2[C@@H](B(O)O)CCCN3)C1 | 0.000 |
| CS[C@H]1CCN[C@H](CN[C@]23CCC[C@H]2[C@@H](B(O)O)CCCN3)C1 | 0.267 |
| CS[C@H]1CCN[C@H](CN[C@@]23CCC[C@H]2[C@H](B(O)O)CCCN3)C1 | 0.307 |

C10H14F2N4O3S (±0.013 eV)

| isomer | relative enthalpy (eV) |
| --- | --- |
| CS[C@H]1N[C@@](O)(C#CC(=O)NC(F)F)CCN1C(N)=O | 0.000 |
| CS[C@H]1N[C@](O)(C#CC(=O)NC(F)F)CCN1C(N)=O | 0.045 |